## Calculated geometry and vibrations (isolated molecules, Å, at the energy minimum)

### NNc1cccc2cccnc12, C9H9N3

21
C9H9N3
N 1.182 -3.181 0.922
N 0.502 -1.973 1.153
C 0.191 -1.134 0.107
C 0.075 -1.552 -1.203
C -0.304 -0.645 -2.217
C -0.562 0.671 -1.940
C -0.436 1.137 -0.608
C -0.668 2.480 -0.237
C -0.510 2.857 1.070
C -0.110 1.888 2.012
N 0.114 0.627 1.712
C -0.054 0.244 0.420
H 1.861 -3.059 0.175
H 0.513 -3.876 0.618
H 0.810 -1.492 1.982
H 0.259 -2.585 -1.459
H -0.391 -1.009 -3.231
H -0.854 1.361 -2.719
H -0.968 3.194 -0.994
H -0.682 3.876 1.387
H 0.033 2.169 3.048

Frequencies (harmonic, cm-1): 95, 150, 181, 202, 262, 333, 351, 431, 456, 475, 497, 549, 590, 603, 656, 665, 756, 778, 806, 818, 835, 874, 886, 952, 964, 977, 998, 1046, 1065, 1105, 1151, 1177, 1220, 1239, 1263, 1307, 1333, 1367, 1403, 1418, 1457, 1487, 1515, 1559, 1625, 1641, 1665, 1692, 3168, 3181, 3182, 3195, 3206, 3209, 3444, 3551, 3605
Zero-point energy: 446.3 kJ/mol
Entropy at 298.15 K (vibrations below 60 cm^-1 counted as 60): 392.4 J/(mol K)
Rotational constants (GHz): 1.641, 0.854, 0.565

### CN(C)[C@H](C#N)CCCl, C6H11ClN2

20
C6H11ClN2
C 0.383 -1.366 -1.871
N 0.407 -1.047 -0.451
C 1.781 -0.947 0.021
C -0.390 0.132 -0.170
C 0.203 1.369 -0.746
N 0.712 2.311 -1.187
C -0.639 0.330 1.324
C -1.625 1.440 1.622
Cl -3.248 1.069 0.965
H 0.901 -2.310 -2.030
H 0.868 -0.596 -2.486
H -0.648 -1.480 -2.202
H 2.283 -1.890 -0.183
H 2.339 -0.141 -0.474
H 1.804 -0.782 1.095
H -1.357 -0.007 -0.656
H -1.001 -0.616 1.724
H 0.295 0.579 1.830
H -1.750 1.569 2.692
H -1.319 2.384 1.180

Frequencies (harmonic, cm-1): 40, 74, 105, 128, 182, 209, 247, 258, 281, 362, 400, 408, 480, 567, 622, 696, 770, 867, 912, 992, 1060, 1066, 1073, 1122, 1131, 1188, 1196, 1200, 1266, 1312, 1325, 1354, 1374, 1400, 1449, 1476, 1485, 1495, 1497, 1509, 1511, 1524, 2272, 2971, 2976, 3056, 3078, 3087, 3093, 3098, 3119, 3133, 3141, 3158
Zero-point energy: 441.4 kJ/mol
Entropy at 298.15 K (vibrations below 60 cm^-1 counted as 60): 423.9 J/(mol K)
Rotational constants (GHz): 2.099, 0.766, 0.707

### CCO[C@H]1CC[C@H]2C[C@H]2C1, C9H16O

26
C9H16O
C -3.257 0.774 2.056
C -1.847 0.274 1.849
O -1.595 0.241 0.459
C -0.334 -0.310 0.118
C -0.343 -0.579 -1.372
C 0.889 -1.387 -1.767
C 2.176 -0.768 -1.274
C 2.475 0.680 -1.528
C 2.140 0.221 -0.132
C 0.814 0.623 0.493
H -3.968 0.120 1.556
H -3.364 1.777 1.648
H -3.495 0.803 3.119
H -1.726 -0.733 2.267
H -1.135 0.931 2.358
H -0.210 -1.268 0.645
H -0.381 0.374 -1.904
H -1.250 -1.125 -1.630
H 0.926 -1.514 -2.851
H 0.797 -2.386 -1.335
H 3.033 -1.429 -1.295
H 1.725 1.267 -2.040
H 3.495 0.958 -1.746
H 2.976 0.176 0.552
H 0.528 1.630 0.178
H 0.930 0.650 1.577

Frequencies (harmonic, cm-1): 52, 66, 109, 164, 224, 255, 294, 328, 364, 399, 453, 502, 525, 642, 761, 796, 824, 833, 864, 892, 922, 931, 965, 992, 1029, 1052, 1071, 1104, 1111, 1134, 1140, 1146, 1160, 1179, 1190, 1205, 1238, 1268, 1279, 1307, 1328, 1338, 1375, 1387, 1397, 1401, 1411, 1426, 1444, 1492, 1495, 1499, 1500, 1509, 1517, 1534, 2956, 2985, 3026, 3027, 3034, 3043, 3048, 3069, 3088, 3100, 3128, 3135, 3135, 3157, 3168, 3226
Zero-point energy: 623.0 kJ/mol
Entropy at 298.15 K (vibrations below 60 cm^-1 counted as 60): 412.2 J/(mol K)
Rotational constants (GHz): 3.260, 0.707, 0.632

### CCO[C@H]1CC[C@@H]2C[C@@H]2C1, C9H16O

26
C9H16O
C 0.225 2.181 -2.713
C 0.954 1.520 -1.569
O 0.280 0.320 -1.254
C 0.934 -0.460 -0.262
C 0.919 0.221 1.104
C -0.503 0.612 1.491
C -1.480 -0.533 1.367
C -1.196 -1.861 2.006
C -1.137 -1.722 0.506
C 0.207 -1.792 -0.200
H 0.709 3.121 -2.978
H -0.805 2.390 -2.432
H 0.218 1.533 -3.587
H 1.993 1.298 -1.843
H 0.978 2.189 -0.702
H 1.971 -0.630 -0.580
H 1.562 1.101 1.110
H 1.345 -0.475 1.831
H -0.831 1.416 0.829
H -0.516 1.008 2.509
H -2.520 -0.236 1.359
H -0.251 -1.981 2.521
H -2.019 -2.405 2.443
H -1.962 -2.162 -0.035
H 0.068 -2.143 -1.222
H 0.858 -2.512 0.303

Frequencies (harmonic, cm-1): 56, 79, 104, 203, 210, 259, 288, 331, 373, 424, 450, 542, 566, 708, 750, 790, 822, 832, 853, 864, 927, 938, 951, 984, 1010, 1036, 1051, 1091, 1108, 1123, 1136, 1140, 1157, 1169, 1190, 1207, 1232, 1255, 1289, 1308, 1352, 1362, 1367, 1386, 1398, 1404, 1409, 1427, 1443, 1481, 1491, 1492, 1499, 1508, 1513, 1533, 2979, 2983, 3021, 3034, 3036, 3043, 3047, 3074, 3087, 3096, 3126, 3130, 3133, 3158, 3174, 3222
Zero-point energy: 623.4 kJ/mol
Entropy at 298.15 K (vibrations below 60 cm^-1 counted as 60): 407.7 J/(mol K)
Rotational constants (GHz): 2.641, 0.842, 0.800

### O=S(=O)(Nc1nc[nH]n1)c1ncncn1, C5H5N7O2S

20
C5H5N7O2S
O 1.689 2.725 0.378
S 0.494 1.958 0.462
O -0.657 2.405 1.148
N 0.106 1.608 -1.087
C -0.883 0.694 -1.433
N -1.117 0.399 -2.735
C -2.104 -0.472 -2.645
N -2.424 -0.678 -1.362
N -1.633 0.067 -0.550
C 0.964 0.359 1.148
N 1.551 -0.483 0.309
C 1.906 -1.635 0.876
N 1.722 -1.960 2.153
C 1.140 -1.011 2.884
N 0.731 0.177 2.437
H 0.888 1.653 -1.723
H -2.598 -0.959 -3.467
H -3.141 -1.258 -0.967
H 2.386 -2.368 0.241
H 0.980 -1.221 3.932

Frequencies (harmonic, cm-1): 30, 31, 54, 116, 120, 172, 255, 283, 301, 336, 344, 362, 424, 481, 521, 524, 581, 615, 667, 694, 752, 774, 807, 826, 874, 922, 976, 994, 1006, 1032, 1042, 1108, 1147, 1175, 1190, 1194, 1263, 1276, 1284, 1318, 1419, 1422, 1440, 1458, 1492, 1539, 1586, 1595, 1597, 3201, 3205, 3276, 3604, 3681
Zero-point energy: 349.2 kJ/mol
Entropy at 298.15 K (vibrations below 60 cm^-1 counted as 60): 463.7 J/(mol K)
Rotational constants (GHz): 0.844, 0.491, 0.379

### O/N=C/c1n[nH]cc1C(F)(F)F, C5H4F3N3O

16
C5H4F3N3O
O 2.864 -1.780 1.125
N 1.906 -0.903 0.623
C 0.739 -1.408 0.727
C -0.417 -0.660 0.264
N -1.617 -1.220 0.407
N -2.477 -0.322 -0.094
C -1.876 0.791 -0.554
C -0.530 0.618 -0.342
C 0.511 1.613 -0.709
F -0.067 2.688 -1.275
F 1.199 2.054 0.346
F 1.392 1.137 -1.591
H 3.680 -1.292 0.996
H 0.571 -2.391 1.155
H -3.458 -0.534 -0.091
H -2.421 1.609 -0.988

Frequencies (harmonic, cm-1): 56, 84, 98, 149, 180, 192, 338, 354, 358, 430, 445, 452, 502, 546, 584, 593, 678, 749, 752, 835, 853, 956, 956, 1004, 1070, 1100, 1178, 1200, 1200, 1266, 1288, 1379, 1406, 1430, 1504, 1546, 1614, 1693, 3152, 3284, 3683, 3838
Zero-point energy: 269.0 kJ/mol
Entropy at 298.15 K (vibrations below 60 cm^-1 counted as 60): 423.5 J/(mol K)
Rotational constants (GHz): 1.131, 0.896, 0.548